## Reaction enthalpies from bond strengths (computed, isolated molecules, 298.15 K, bond dissociation enthalpies in kJ/mol, from a machine-learned potential, ±2 kJ/mol)

OCC1OC1c1ccc(C(F)(F)F)cc1 + hydrogen, [H][H] -> (4-(trifluoromethyl)phenyl)oxirane, FC(F)(F)c1ccc(C2CO2)cc1 + methanol, CO: ΔH -6.0 kJ/mol
  broken: C-C in OCC1OC1c1ccc(C(F)(F)F)cc1 394.5, H-H in hydrogen, [H][H] 435.4
  formed: C-H in (4-(trifluoromethyl)phenyl)oxirane, FC(F)(F)c1ccc(C2CO2)cc1 434.3, C-H in methanol, CO 401.6

CC(C)(C)c1ccc(F)nc1 + methane, C -> neopentane, CC(C)(C)C + 2-fluoropyridine, Fc1ccccn1: ΔH 11.1 kJ/mol
  broken: C-C in CC(C)(C)c1ccc(F)nc1 419.6, C-H in methane, C 438.0
  formed: C-C in neopentane, CC(C)(C)C 366.4, C-H in 2-fluoropyridine, Fc1ccccn1 480.1

C#CC1CC(NC(C)=O)C(=O)O1 + hydrogen peroxide, OO -> CC(=O)NO + C#CC1CC(O)C(=O)O1: ΔH -77.8 kJ/mol
  broken: N-C in C#CC1CC(NC(C)=O)C(=O)O1 384.2, O-O in hydrogen peroxide, OO 209.5
  formed: N-O in CC(=O)NO 294.1, C-O in C#CC1CC(O)C(=O)O1 377.4

COP(=O)(OC)C(C)C[N+](=O)[O-] + water, O -> COP(=O)(OC)C(C)CO + O=[NH+][O-]: ΔH 53.5 kJ/mol
  broken: C-N in COP(=O)(OC)C(C)C[N+](=O)[O-] 255.8, O-H in water, O 496.4
  formed: C-O in COP(=O)(OC)C(C)CO 404.2, N-H in O=[NH+][O-] 294.5

CC(=O)c1csc(C(C)(C)C)n1 + methane, C -> ethane, CC + CC(=O)c1csc(C(C)C)n1: ΔH 20.7 kJ/mol
  broken: C-C in CC(=O)c1csc(C(C)(C)C)n1 307.8, C-H in methane, C 438.0
  formed: C-C in ethane, CC 376.5, C-H in CC(=O)c1csc(C(C)C)n1 348.6

CC(C)CC#CCCl + hydrogen fluoride, F -> FC#CCCl + isobutane, CC(C)C: ΔH 133.2 kJ/mol
  broken: C-C in CC(C)CC#CCCl 530.0, F-H in hydrogen fluoride, F 570.3
  formed: C-F in FC#CCCl 541.3, C-H in isobutane, CC(C)C 425.8

CC(=O)COCc1ccncc1 + bromine, BrBr -> BrCOCc1ccncc1 + CC(=O)Br: ΔH -57.4 kJ/mol
  broken: C-C in CC(=O)COCc1ccncc1 331.4, Br-Br in bromine, BrBr 192.5
  formed: C-Br in BrCOCc1ccncc1 291.3, C-Br in CC(=O)Br 290.0